Binding of pairs of molecules (calculated, isolated molecules, best geometry found, against the relaxed molecules far apart, from a machine-learned potential, ±0.4 kJ/mol):

| pair | energy gained on contact (kJ/mol) |
| --- | --- |
| C1CC1C1CC1 with C=C | 8 |

22
C1CC1C1CC1 and C=C, energy gained on contact 8 kJ/mol
C -0.3218 1.0060 1.3185
C 0.6603 -0.1206 1.5031
C -0.8154 -0.3906 1.5671
C -1.5246 -1.1400 0.4896
C -0.8809 -1.4252 -0.8372
C -1.1187 -2.5438 0.1418
H -0.4448 1.3942 0.3180
H -0.4139 1.7357 2.1084
H 1.2111 -0.4556 0.6367
H 1.2130 -0.1604 2.4291
H -1.2016 -0.5794 2.5606
H -2.5875 -0.9391 0.4438
H 0.1400 -1.1126 -0.9976
H -1.5082 -1.3795 -1.7144
H -1.8901 -3.2641 -0.0824
H -0.2527 -2.9382 0.6526
C 2.0430 2.2416 -1.2752
C 1.2043 1.8618 -2.2364
H 2.8382 2.9470 -1.4704
H 1.9547 1.8605 -0.2674
H 0.4065 1.1570 -2.0449
H 1.2891 2.2454 -3.2433